## Computed geometry and vibrations (isolated molecules, Å, at the energy minimum)

### C#Cc1c(C=C)ncc(C#C[C@H]2CO[C@@H]3NNC[C@@H]3C2)c1CCO, C19H21N3O2

Vibrational wavenumbers, cm⁻¹: 25, 28, 38, 57, 65, 79, 101, 106, 113, 118, 146, 161, 174, 193, 216, 228, 252, 279, 304, 352, 355, 388, 411, 421, 432, 442, 466, 471, 484, 497, 525, 570, 584, 598, 602, 618, 625, 653, 658, 663, 698, 710, 718, 751, 774, 817, 824, 840, 850, 890, 905, 927, 933, 945, 955, 963, 966, 992, 1020, 1027, 1047, 1055, 1069, 1078, 1080, 1100, 1104, 1117, 1127, 1147, 1155, 1192, 1232, 1244, 1253, 1257, 1282, 1285, 1294, 1303, 1312, 1319, 1319, 1331, 1338, 1350, 1368, 1381, 1391, 1393, 1398, 1407, 1409, 1442, 1447, 1453, 1480, 1491, 1501, 1505, 1509, 1513, 1532, 1578, 1609, 1674, 2157, 2292, 3015, 3039, 3048, 3049, 3054, 3058, 3064, 3092, 3096, 3105, 3106, 3111, 3124, 3159, 3172, 3195, 3258, 3457, 3506, 3540, 3721
Zero-point energy: 233.4 kcal/mol
Entropy at 298.15 K (vibrations below 60 cm^-1 counted as 60): 647.2 J/(mol K)
Rotational constants (GHz): 0.645, 0.109, 0.098

45
C#Cc1c(C=C)ncc(C#C[C@H]2CO[C@@H]3NNC[C@@H]3C2)c1CCO C19H21N3O2
N -3.6285 -3.1247 1.6714
H -0.0819 -1.0772 1.1233
C -0.2139 0.9591 -1.1979
H -5.4217 -2.7235 2.3705
H -3.3318 -0.0170 -1.5043
N 2.5998 3.3330 -1.4458
C -3.6994 -0.7426 1.4786
C 5.5449 -0.3245 -0.1954
H 1.8907 -2.2263 1.0718
C -3.0457 0.3397 0.6325
C 3.6389 2.5495 -1.1232
C -2.2966 -1.7010 -0.6633
H -3.9075 -0.3435 2.4727
H -3.2087 -2.2692 -0.8583
N -4.9972 -2.7380 1.4523
H 2.6865 -0.7019 1.4668
C -4.9812 -1.3705 0.9281
H 5.7940 2.5241 -0.8220
H -2.1759 0.7175 1.1697
C 1.9953 -0.8503 -0.5707
H 1.1061 -1.2124 -1.0885
C 4.9684 3.1702 -1.0857
C -2.5659 -0.1883 -0.7452
H 0.5718 3.4521 -1.7309
C 1.8506 -1.1428 0.9252
C -2.7578 -1.9489 1.6439
C -1.3271 0.4954 -1.1097
O -1.7775 -2.0397 0.6132
C 1.3926 2.7932 -1.4758
H 4.3612 5.1119 -1.6203
H -2.1662 -1.8860 2.5550
H -5.8789 -0.8419 1.2436
C 2.1942 0.6043 -0.8738
H 2.8544 -1.4114 -0.9412
H -1.5480 -1.9988 -1.3926
H -4.9783 -1.3962 -0.1627
C 4.6028 0.3715 -0.4905
O 0.6749 -0.6011 1.4884
C 5.1818 4.4613 -1.3561
H 6.1787 4.8739 -1.3138
H -3.3530 -3.7594 0.9341
H -3.7213 1.1823 0.4896
H 6.3773 -0.9302 0.0655
C 3.4737 1.1812 -0.8318
C 1.1255 1.4470 -1.1971

### COC[N@]1C[C@@H]1c1ccccc1, C10H13NO

Vibrational wavenumbers, cm⁻¹: 31, 57, 87, 122, 152, 200, 224, 305, 336, 410, 428, 473, 502, 544, 621, 627, 709, 740, 780, 831, 860, 916, 935, 965, 988, 989, 1007, 1019, 1044, 1050, 1099, 1109, 1114, 1123, 1170, 1173, 1184, 1197, 1200, 1233, 1236, 1311, 1324, 1328, 1354, 1407, 1422, 1475, 1481, 1495, 1510, 1516, 1524, 1537, 1629, 1654, 2994, 3009, 3052, 3090, 3107, 3142, 3146, 3178, 3184, 3193, 3201, 3207, 3209
Zero-point energy: 133.6 kcal/mol
Entropy at 298.15 K (vibrations below 60 cm^-1 counted as 60): 436.3 J/(mol K)
Rotational constants (GHz): 1.668, 0.645, 0.518

25
COC[N@]1C[C@@H]1c1ccccc1 C10H13NO
H -1.9669 -3.5492 0.9759
C 1.3319 1.4767 -1.0904
H 1.3041 1.3647 -2.1659
N -1.4076 -0.8519 -0.8420
H -1.8657 1.2231 -0.9226
C -2.0135 -2.5430 1.4032
H -2.1495 -2.6164 2.4779
H -0.5405 -2.7085 -0.6658
H -2.8518 -2.0081 0.9581
C 0.2265 1.0967 -0.3323
C 0.2713 1.2556 1.0547
H 0.0629 -0.6706 -2.4360
H 1.4291 1.8853 2.7431
H 0.5555 -1.3762 -0.2003
H -0.5751 0.9418 1.6498
C -0.9314 -0.3612 -2.1320
C -0.4764 -1.7363 -0.1638
H 3.3140 2.2973 -1.0788
H 3.3827 2.5600 1.3808
O -0.7940 -1.8563 1.1908
C 1.4026 1.7771 1.6682
H -1.6659 -0.3216 -2.9232
C 2.4646 2.0049 -0.4779
C -1.0094 0.5617 -0.9744
C 2.5025 2.1542 0.9028

### CC[C@H]1C=CCC[C@H]1N, C8H15N

Vibrational wavenumbers, cm⁻¹: 92, 126, 194, 212, 227, 273, 302, 344, 387, 431, 464, 575, 606, 672, 745, 780, 841, 868, 880, 916, 953, 973, 990, 1006, 1042, 1060, 1082, 1103, 1139, 1151, 1165, 1204, 1256, 1265, 1286, 1302, 1342, 1361, 1371, 1383, 1390, 1419, 1423, 1436, 1483, 1496, 1499, 1508, 1513, 1663, 1696, 2983, 3022, 3029, 3035, 3039, 3061, 3065, 3068, 3100, 3107, 3115, 3138, 3164, 3491, 3576
Zero-point energy: 138.5 kcal/mol
Entropy at 298.15 K (vibrations below 60 cm^-1 counted as 60): 386.7 J/(mol K)
Rotational constants (GHz): 2.789, 1.243, 1.032

24
CC[C@H]1C=CCC[C@H]1N C8H15N
H -0.7589 0.7417 -2.7144
H -0.1364 2.3598 -3.0030
H -1.0511 -1.5185 2.3555
C 0.2456 1.6310 -0.9982
C -0.3865 -0.7799 -0.3765
N -1.7672 -0.4080 -0.0657
H -0.3824 -1.1353 -1.4078
H 1.0227 2.3803 -0.8302
H 1.0561 -2.2194 0.2750
H -1.8017 0.0689 0.8280
C 0.0349 -1.9296 0.5326
H -2.1161 0.2506 -0.7496
H 1.3299 1.6349 1.4395
C 0.8883 0.6705 1.2113
H 0.5072 -2.2505 2.6159
H 0.7776 0.1521 3.2339
C 0.0670 1.4183 -2.4951
C 0.5859 -0.1590 2.2137
C 0.6381 0.3622 -0.2418
C -0.0161 -1.5168 2.0003
H -0.6127 -2.7881 0.3588
H -0.6689 2.0427 -0.5642
H 0.9680 0.9884 -2.9342
H 1.5769 0.0038 -0.6840

### CC[C@H]1C=CCC[C@@H]1N, C8H15N

Vibrational wavenumbers, cm⁻¹: 74, 92, 189, 206, 221, 249, 302, 308, 414, 439, 443, 509, 543, 690, 742, 772, 844, 866, 898, 912, 962, 976, 993, 1036, 1048, 1071, 1100, 1124, 1139, 1140, 1170, 1211, 1244, 1266, 1280, 1317, 1336, 1360, 1377, 1381, 1387, 1416, 1421, 1436, 1483, 1495, 1500, 1508, 1515, 1655, 1701, 2966, 3008, 3016, 3020, 3030, 3036, 3063, 3072, 3089, 3110, 3115, 3151, 3173, 3482, 3571
Zero-point energy: 138.2 kcal/mol
Entropy at 298.15 K (vibrations below 60 cm^-1 counted as 60): 394.8 J/(mol K)
Rotational constants (GHz): 2.271, 1.333, 0.900

24
CC[C@H]1C=CCC[C@@H]1N C8H15N
N -0.7308 1.2792 -1.8169
H -1.1238 1.2974 0.2132
C 0.5123 -0.0176 -0.1710
H -2.7022 -2.0600 0.7514
H 3.6241 1.4613 0.4382
H 3.2486 0.2277 -0.7614
H -1.5976 1.7557 -2.0306
H -2.6313 -0.4732 1.4760
C -1.9167 -0.5338 -0.5611
C 0.3944 -1.0077 0.9565
C -0.8524 0.5592 -0.5498
H 1.3893 1.8894 -0.5600
C 2.9549 0.6336 0.2074
C 1.5050 1.0963 0.1781
H -0.7453 -2.1649 2.2712
H -1.6098 -1.3044 -1.2757
H 1.3175 -1.3152 1.4334
H -0.5779 0.6150 -2.5674
H 3.1230 -0.1408 0.9553
C -0.7589 -1.4930 1.4214
H 0.9029 -0.5395 -1.0566
H -2.8626 -0.1211 -0.9175
C -2.0898 -1.1589 0.8167
H 1.2272 1.5152 1.1492

### C=C(/C=C\COC)P(C)C, C8H15OP

Vibrational wavenumbers, cm⁻¹: 38, 42, 67, 114, 157, 159, 192, 207, 233, 240, 261, 275, 317, 376, 394, 445, 548, 575, 677, 689, 732, 770, 800, 827, 880, 919, 924, 930, 957, 967, 994, 1015, 1086, 1149, 1184, 1186, 1219, 1249, 1312, 1320, 1326, 1371, 1431, 1451, 1466, 1468, 1476, 1476, 1483, 1495, 1498, 1516, 1640, 1681, 2994, 3018, 3028, 3030, 3054, 3084, 3118, 3118, 3131, 3131, 3136, 3140, 3141, 3160, 3230
Zero-point energy: 134.0 kcal/mol
Entropy at 298.15 K (vibrations below 60 cm^-1 counted as 60): 471.2 J/(mol K)
Rotational constants (GHz): 1.848, 0.615, 0.551

25
C=C(/C=C\COC)P(C)C C8H15OP
C 0.4051 1.2903 -1.0622
C 1.1876 0.7351 0.0556
H -1.3422 2.0337 -1.9269
H -2.2731 -0.5733 -1.3882
H 1.2959 -2.8832 -0.9726
H -2.6093 -0.9614 0.3119
H 1.9073 -1.4211 1.9354
H 3.1910 -2.3107 1.0940
H -1.3770 0.9321 0.9431
H 0.6685 2.2337 1.4463
C 1.2054 1.3110 1.2666
H 1.7748 0.9043 2.0901
H -2.0557 2.5159 0.5424
P 2.2079 -0.7089 -0.4016
C 0.8587 -1.9095 -0.7545
C -1.8223 1.5294 0.1413
H 3.4986 -0.6733 1.6615
H 0.9296 1.3789 -2.0084
C -0.8860 1.6466 -1.0224
O -3.0668 0.9783 -0.2522
H 0.1698 -2.0024 0.0860
H 0.3050 -1.5827 -1.6331
H -3.9526 -0.7392 -0.8327
C 2.7404 -1.3292 1.2375
C -2.9605 -0.3946 -0.5569

### CC(=O)[C@H]1CC[C@@H](C(=O)O)C1=O, C8H10O4

Vibrational wavenumbers, cm⁻¹: 39, 59, 80, 136, 145, 171, 230, 274, 302, 363, 411, 419, 504, 529, 590, 614, 639, 677, 724, 764, 767, 857, 894, 941, 945, 973, 1002, 1037, 1082, 1097, 1163, 1166, 1196, 1201, 1220, 1255, 1289, 1293, 1322, 1350, 1359, 1400, 1431, 1476, 1484, 1488, 1511, 1757, 1786, 1843, 3008, 3045, 3060, 3080, 3085, 3119, 3137, 3148, 3169, 3575
Zero-point energy: 109.6 kcal/mol
Entropy at 298.15 K (vibrations below 60 cm^-1 counted as 60): 441.8 J/(mol K)
Rotational constants (GHz): 1.511, 0.701, 0.597

22
CC(=O)[C@H]1CC[C@@H](C(=O)O)C1=O C8H10O4
H 1.7149 1.2111 -2.8906
C 0.0336 -0.3060 -1.1012
H 0.5885 -1.3850 1.4328
H -1.4059 2.1073 1.4690
H 0.6215 -2.3775 -0.7880
C -1.1766 -0.2204 1.0576
O -0.8978 -0.1110 3.4211
O -1.3809 1.7959 2.3916
C -0.2055 -1.7127 -0.5551
H -1.1177 -2.1221 -0.9906
C 1.8639 1.3631 -1.8204
C -1.1206 0.4837 2.4057
C 1.5187 0.0940 -1.0970
C -0.3816 -1.5175 0.9556
O -0.9004 1.7918 -0.2757
H -0.3535 -0.1270 -2.1052
H 1.1949 2.1661 -1.5134
C -0.7118 0.6023 -0.1325
H -0.8824 -2.3496 1.4406
O 2.3389 -0.5956 -0.5410
H -2.2397 -0.4164 0.8664
H 2.8994 1.6255 -1.6297